## Bonds broken and formed (calculated, gas phase, 298.15 K, bond dissociation enthalpies in kJ/mol, ±2 kJ/mol)

N#Cc1ccncc1[N+](=O)[O-] + ammonia, N → Nc1ccncc1[N+](=O)[O-] + hydrogen cyanide, C#N: ΔH -15.2 kJ/mol
  broken: C-C in N#Cc1ccncc1[N+](=O)[O-] 533.4, N-H in ammonia, N 448.6
  formed: C-N in Nc1ccncc1[N+](=O)[O-] 468.9, C-H in hydrogen cyanide, C#N 528.3